Distorted molecules, computed positions (Å) and forces (eV/Å, ±0.009). Atoms in the order of the SMILES, hydrogens last

# O=[N+]([O-])/C=C/[N+](=O)[O-]

Energy above the relaxed shape: 6.382 eV

Positions:
O1 -2.545 1.125 0.981
N2 -1.832 0.030 0.625
O3 -1.873 -1.073 0.875
C4 -0.460 0.650 0.068
C5 0.242 -0.658 -0.214
N6 1.691 -0.119 -0.570
O7 2.569 -1.201 -0.852
O8 1.996 0.980 -0.767
H9 -0.406 1.569 -0.132
H10 0.393 -1.444 -0.031

Forces:
O1 0.823 -4.309 -0.778
N2 1.549 11.933 -0.302
O3 -1.707 -5.147 1.239
C4 -1.720 -16.486 1.355
C5 -0.432 28.402 -4.407
N6 1.903 -8.152 -1.812
O7 -3.496 3.787 1.442
O8 0.190 3.024 0.023
H9 0.816 7.039 -1.683
H10 2.074 -20.092 4.925

Bond to hydrogen, length, relaxed length, force on H away from its neighbour:
C4–H9 0.942 1.076 7.271
C5–H10 0.821 1.075 20.714

# O=CC[C@H](N=O)C(=O)O

Energy above the relaxed shape: 6.962 eV

Positions:
O1 2.349 0.360 0.081
C2 1.642 0.998 -0.348
C3 0.188 0.812 -0.781
C4 -0.376 -0.519 -0.346
N5 -1.576 -0.878 -1.008
O6 -1.842 -0.190 -1.655
C7 -0.494 -0.525 1.350
O8 -0.482 0.398 1.968
O9 -0.341 -1.844 1.748
H10 2.004 2.042 -0.386
H11 0.077 0.785 -1.915
H12 -0.344 1.581 -0.372
H13 0.567 -1.339 -0.487
H14 -0.664 -1.640 2.690

Forces:
O1 14.239 -15.800 8.971
C2 -13.481 14.945 -8.192
C3 1.147 -2.983 -2.100
C4 7.161 -1.289 5.203
N5 8.287 -26.966 23.715
O6 -12.637 26.338 -26.538
C7 1.409 -8.061 -9.243
O8 -0.499 7.002 5.374
O9 -1.811 2.366 2.512
H10 -0.871 1.300 -0.902
H11 0.467 0.695 1.342
H12 -1.454 2.322 0.749
H13 -2.929 1.707 0.234
H14 0.973 -1.577 -1.125

Bond to hydrogen, length, relaxed length, force on H away from its neighbour:
C2–H10 1.106 1.102 0.973
C3–H11 1.140 1.091 -1.397
C3–H12 1.021 1.091 2.808
C4–H13 1.258 1.091 -3.336
O9–H14 1.017 0.966 -1.668